Tautomers, calculated (isolated molecules, 298.15 K, machine-learned potential, ±0.014 eV)

tautomer A	tautomer B	ΔH (A to B) (eV)	ΔG (A to B) (eV)	B at equilibrium (%)
CC(=O)CCCCc1ccccc1	CC(O)=CCCCc1ccccc1	0.445	0.433	<1
CC(=O)CCCCc1ccccc1	C=C(O)CCCCc1ccccc1	0.530	0.529	<1
CC(=O)CCCCl	CC(O)=CCCCl	0.463	0.493	<1
CC(=O)CCCCl	C=C(O)CCCCl	0.519	0.548	<1
CC(=O)CCCN	CC(O)=CCCN	0.324	0.346	<1
CC(=O)CCCN	C=C(O)CCCN	0.448	0.482	<1